Relaxed molecules, calculated positions (Å). Atoms in the order of the SMILES, hydrogens last

CC(=O)[C@H]1O[C@@H]1O:

{"atoms": ["C", "C", "O", "C", "O", "C", "O", "H", "H", "H", "H", "H", "H"],
 "positions": [[1.138, 1.41, -0.522], [-0.095, 0.705, -1.008], [-0.82, 1.144, -1.871], [-0.43, -0.612, -0.38], [0.603, -1.258, 0.406], [-0.53, -0.774, 1.077], [-1.363, -1.678, 1.673], [1.203, 2.384, -0.995], [1.128, 1.512, 0.563], [2.013, 0.808, -0.769], [-1.019, -1.273, -1.006], [-0.363, 0.066, 1.738], [-1.465, -2.436, 1.092]]}

C#C[C@H](C=O)/C=C/OC:

{"atoms": ["C", "C", "C", "C", "O", "C", "C", "O", "C", "H", "H", "H", "H", "H", "H", "H", "H"],
 "positions": [[2.466, 1.974, 0.724], [1.311, 1.631, 0.753], [-0.076, 1.186, 0.853], [-0.32, 0.616, 2.249], [-1.297, 0.865, 2.904], [-0.448, 0.1, -0.13], [0.448, -0.511, -0.912], [0.218, -1.501, -1.797], [-1.121, -1.956, -1.883], [3.478, 2.293, 0.688], [-0.748, 2.037, 0.735], [0.457, -0.085, 2.598], [-1.492, -0.172, -0.136], [1.492, -0.231, -0.903], [-1.124, -2.749, -2.623], [-1.458, -2.345, -0.922], [-1.784, -1.15, -2.201]]}

C3 [C@H]: H11, C4, C6 anticlockwise seen from C2
C6=C7 E: C3 and O8 on opposite sides